# Geometry, computed (gas phase, Å, at the energy minimum)

## C#C/C=C(\O)C[SiH3], C5H8OSi

Rotational constants (GHz): 5.775, 0.993, 0.959

15
C#C/C=C(\O)C[SiH3]
C -0.6553 -0.6314 -1.1511
H -1.0478 -1.6095 -0.8753
H 0.6498 -1.7360 -3.2922
H 1.4731 0.4128 -2.5964
H 1.9350 -1.5418 -1.2663
C -0.2241 0.5950 2.4219
H 0.2048 2.0886 4.0785
O -0.2066 1.4889 -0.2168
C -0.4774 -0.2792 1.3325
C -0.4568 0.1906 0.0691
Si 0.9390 -0.8766 -2.1275
H -0.0684 1.9589 0.6164
H -1.3858 -0.1438 -1.8000
H -0.6855 -1.3211 1.5155
C 0.0059 1.4045 3.2917

## C#C/C=C/C=C/C=C\Cl, C8H7Cl

Rotational constants (GHz): 5.265, 0.373, 0.348

16
C#C/C=C/C=C/C=C\Cl
H 1.8094 0.1632 -0.0772
C 1.0727 -0.2590 -0.7496
C 1.5450 -0.8328 -1.9855
C -2.0125 0.3684 1.1706
C -2.4868 0.9319 2.3850
H 3.1235 -1.3369 -3.3206
H -0.9715 -0.6534 -1.0778
C -2.9103 1.4057 3.4128
H 0.8090 -1.2529 -2.6603
C 2.8216 -0.8964 -2.3846
Cl 4.1394 -0.2867 -1.4561
H 0.0252 0.7686 1.5010
H -2.7521 -0.0552 0.5018
H -3.2722 1.8238 4.3186
C -0.2317 -0.2305 -0.4056
C -0.7086 0.3421 0.8276

## C#C/C=C/C=C\C=C/Cl, C8H7Cl

Rotational constants (GHz): 6.848, 0.382, 0.362

16
C#C/C=C/C=C\C=C/Cl
C -0.4146 -0.2744 -1.6350
H 0.5859 0.3840 0.8667
H 0.5688 0.3640 5.3058
C 0.1536 0.0971 4.3661
H -1.7724 -1.1579 2.0505
H -0.9524 -0.6284 -2.5039
H 2.1446 1.4088 -3.2418
C -0.3196 -0.2081 0.8545
C -0.8660 -0.5646 2.0349
C -0.3087 -0.2002 3.2899
H -1.8027 -1.1831 -0.3634
C 1.2511 0.8236 -3.0984
C -0.8977 -0.5891 -0.4118
H 1.3489 0.8783 -1.0497
C 0.7745 0.5065 -1.8876
Cl 0.5066 0.3434 -4.5768

## C#C/C=C/C=C\C=C\Cl, C8H7Cl

Rotational constants (GHz): 3.255, 0.406, 0.361

16
C#C/C=C/C=C\C=C\Cl
H 0.9619 0.4390 -0.1983
C -0.6784 -0.7161 0.6706
C -1.5629 0.4860 -1.3243
C -2.6157 0.7491 -2.1065
H 1.3662 -1.2734 2.3009
C 4.1115 0.2464 1.4144
H -0.6126 0.9463 -1.5572
H -0.9052 -1.3909 1.4873
H -2.6543 -0.8283 -0.0080
H 5.1162 0.5868 1.3821
C -1.6766 -0.3956 -0.1823
C 1.6232 -0.5984 1.4934
Cl -2.5226 1.7912 -3.4707
C 2.9654 -0.1358 1.4410
C 0.6811 -0.2366 0.5985
H -3.5973 0.3305 -1.9408

## COC(=O)NC(=O)Nc1ccc(Cl)cc1, C9H9ClN2O3

Rotational constants (GHz): 1.829, 0.189, 0.171

24
COC(=O)NC(=O)Nc1ccc(Cl)cc1
C -0.3948 -1.2228 0.7884
H 0.5633 1.7481 -1.5970
C 0.2103 0.9301 -3.5411
C -0.5955 -1.3404 -3.5869
H 0.5109 1.8244 -4.0659
C 0.1926 0.2921 2.6979
C 0.6395 1.3752 4.7084
H -0.9180 -2.2022 -4.1523
C 0.2368 0.8814 -2.1567
H 0.2203 0.6372 0.3564
C -0.5702 -1.3918 -2.1973
C -0.2079 -0.1874 -4.2509
H -0.8709 -2.2856 -1.6786
H 1.6597 1.6194 4.4275
O 0.5071 1.2908 2.0863
H -0.4605 -1.6371 2.7759
N -0.0897 -0.2261 -0.0736
H 0.5779 1.1371 5.7632
O -0.7826 -2.3381 0.5147
H -0.0142 2.2064 4.4617
Cl -0.2430 -0.1376 -5.9817
O 0.2095 0.1873 4.0290
N -0.2293 -0.8856 2.1482
C -0.1513 -0.2746 -1.4756

## COc1[nH]cc(NCc2nc(C)c(O)cc2S)c1NC(C)=O, C14H18N4O3S

Rotational constants (GHz): 0.487, 0.122, 0.117

40
COc1[nH]cc(NCc2nc(C)c(O)cc2S)c1NC(C)=O
C -0.3797 0.1544 1.6981
H 1.8959 -3.8597 4.7355
S -2.8510 -1.6381 0.8981
H -2.2226 -0.6742 0.1951
H -1.3023 0.5869 2.0976
H 0.7825 -5.3982 3.5481
C -0.4990 1.6822 -0.1626
N 0.7619 -1.7333 2.6754
O -0.0560 -5.2455 3.1071
H 2.7571 -2.5697 3.8913
H -1.0252 1.4542 -3.4215
O 1.3860 0.0330 -1.9912
H -2.0509 -4.2267 1.8381
H 0.4698 0.6460 2.1808
N -0.3690 1.2916 -2.6783
H 0.3889 -0.0948 -0.2087
C 2.1190 -3.4369 3.7529
N -0.3961 0.3522 0.2558
C -0.7002 2.8105 0.5981
C -0.3313 -1.3076 2.0382
N -0.7944 3.8889 -0.2644
C -0.4750 2.0963 -1.5295
H 2.6760 -4.1841 3.1825
H -0.7839 2.9380 1.6606
C -0.6566 3.4573 -1.5454
H 0.3203 5.2511 -4.0309
C 0.5180 4.5997 -3.1856
C -1.3813 -2.1785 1.7105
C -1.2743 -3.5140 2.0782
C 0.4582 -0.4608 -4.1365
H -0.2421 -0.0228 -4.8444
C -0.1410 -3.9318 2.7541
C 0.8718 -3.0133 3.0361
H 1.1670 5.1046 -2.4702
H 1.4487 -0.5023 -4.5813
O -0.7516 4.3126 -2.5901
H -1.0327 4.8287 -0.0121
C 0.5504 0.3022 -2.8394
H 0.9972 3.6819 -3.5247
H 0.1475 -1.4799 -3.9154